## Heats of reaction, computed (gas phase, 298.15 K, ±0.8 kcal/mol)

reaction	type	heat of reaction (kcal/mol)
C#CCOC(=O)c1cccc(C=C)c1 + Br -> C#CCOC(=O)c1cccc(C(C)Br)c1	addition of hydrogen bromide to the C=C bond	-16.3
C#CCOC(=O)c1cccc(C=C)c1 + Br -> C#CCOC(=O)c1cccc(CCBr)c1	addition of hydrogen bromide to the C=C bond	-15.0
C#CCOC(=O)c1cccc(C=C)c1 + Cl -> C#CCOC(=O)c1cccc(C(C)Cl)c1	addition of hydrogen chloride to the C=C bond	-14.1
C#CCOC(=O)c1cccc(C=C)c1 + O -> C#CCOC(=O)c1cccc(CCO)c1	addition of water to the C=C bond	-7.5